# Computed bond dissociation enthalpy by substituent (isolated molecules, 298.15 K, ±0.02 eV)

substituent: molecule; product; bond dissociation enthalpy (eV)
- methyl: CCC(=O)Nc1cccc(C#N)c1; CCC(=O)Nc1[c]c(C#N)ccc1 + [H]; 4.977
- isopropyl: CC(C)CC(=O)Nc1cccc(C#N)c1; CC(C)CC(=O)Nc1[c]c(C#N)ccc1 + [H]; 4.977
- tert-butyl: CC(C)(C)CC(=O)Nc1cccc(C#N)c1; CC(C)(C)CC(=O)Nc1[c]c(C#N)ccc1 + [H]; 4.977
- H: CC(=O)Nc1cccc(C#N)c1; CC(=O)Nc1[c]c(C#N)ccc1 + [H]; 4.978
- ethyl: CCCC(=O)Nc1cccc(C#N)c1; CCCC(=O)Nc1[c]c(C#N)ccc1 + [H]; 4.978
- cyclopropyl: N#Cc1cccc(NC(=O)CC2CC2)c1; N#Cc1[c]c(NC(=O)CC2CC2)ccc1 + [H]; 4.981
- formyl: N#Cc1cccc(NC(=O)CC=O)c1; N#Cc1[c]c(NC(=O)CC=O)ccc1 + [H]; 4.981
- carbamoyl: N#Cc1cccc(NC(=O)CC(N)=O)c1; N#Cc1[c]c(NC(=O)CC(N)=O)ccc1 + [H]; 4.982
- acetamido: CC(=O)NCC(=O)Nc1cccc(C#N)c1; CC(=O)NCC(=O)Nc1[c]c(C#N)ccc1 + [H]; 4.984
- vinyl: C=CCC(=O)Nc1cccc(C#N)c1; C=CCC(=O)Nc1[c]c(C#N)ccc1 + [H]; 4.984
- methoxycarbonyl: COC(=O)CC(=O)Nc1cccc(C#N)c1; COC(=O)CC(=O)Nc1[c]c(C#N)ccc1 + [H]; 4.985
- hydroxymethyl: N#Cc1cccc(NC(=O)CCO)c1; N#Cc1[c]c(NC(=O)CCO)ccc1 + [H]; 4.985
- methylsulfonyl: CS(=O)(=O)CC(=O)Nc1cccc(C#N)c1; CS(=O)(=O)CC(=O)Nc1[c]c(C#N)ccc1 + [H]; 4.986
- trifluoromethyl: N#Cc1cccc(NC(=O)CC(F)(F)F)c1; N#Cc1[c]c(NC(=O)CC(F)(F)F)ccc1 + [H]; 4.987
- aminomethyl: N#Cc1cccc(NC(=O)CCN)c1; N#Cc1[c]c(NC(=O)CCN)ccc1 + [H]; 4.988
- cyano: N#CCC(=O)Nc1cccc(C#N)c1; N#CCC(=O)Nc1[c]c(C#N)ccc1 + [H]; 4.988
- amino: N#Cc1cccc(NC(=O)CN)c1; N#Cc1[c]c(NC(=O)CN)ccc1 + [H]; 4.989
- dimethylamino: CN(C)CC(=O)Nc1cccc(C#N)c1; CN(C)CC(=O)Nc1[c]c(C#N)ccc1 + [H]; 4.989
- ethynyl: C#CCC(=O)Nc1cccc(C#N)c1; C#CCC(=O)Nc1[c]c(C#N)ccc1 + [H]; 4.990
- bromo: N#Cc1cccc(NC(=O)CBr)c1; N#Cc1[c]c(NC(=O)CBr)ccc1 + [H]; 4.990
- methoxy: COCC(=O)Nc1cccc(C#N)c1; COCC(=O)Nc1[c]c(C#N)ccc1 + [H]; 4.990
- hydroxy: N#Cc1cccc(NC(=O)CO)c1; N#Cc1[c]c(NC(=O)CO)ccc1 + [H]; 4.991
- acetoxy: CC(=O)OCC(=O)Nc1cccc(C#N)c1; CC(=O)OCC(=O)Nc1[c]c(C#N)ccc1 + [H]; 4.991
- mercapto: N#Cc1cccc(NC(=O)CS)c1; N#Cc1[c]c(NC(=O)CS)ccc1 + [H]; 4.991
- phenyl: N#Cc1cccc(NC(=O)Cc2ccccc2)c1; N#Cc1[c]c(NC(=O)Cc2ccccc2)ccc1 + [H]; 4.992
- methylthio: CSCC(=O)Nc1cccc(C#N)c1; CSCC(=O)Nc1[c]c(C#N)ccc1 + [H]; 4.992
- fluoro: N#Cc1cccc(NC(=O)CF)c1; N#Cc1[c]c(NC(=O)CF)ccc1 + [H]; 4.994
- chloro: N#Cc1cccc(NC(=O)CCl)c1; N#Cc1[c]c(NC(=O)CCl)ccc1 + [H]; 4.995
- carboxy: N#Cc1cccc(NC(=O)CC(=O)O)c1; N#Cc1[c]c(NC(=O)CC(=O)O)ccc1 + [H]; 5.001
- acetyl: CC(=O)CC(=O)Nc1cccc(C#N)c1; CC(=O)CC(=O)Nc1[c]c(C#N)ccc1 + [H]; 5.002
- nitro: N#Cc1cccc(NC(=O)C[N+](=O)[O-])c1; N#Cc1[c]c(NC(=O)C[N+](=O)[O-])ccc1 + [H]; 5.005

- dimethylamino: CN(C)c1ccccc1Cl; CN(C)c1c[c]ccc1Cl + [H]; 4.887
- tert-butyl: CC(C)(C)c1ccccc1Cl; CC(C)(C)c1c[c]ccc1Cl + [H]; 4.900
- amino: Nc1ccccc1Cl; Nc1c[c]ccc1Cl + [H]; 4.901
- methoxy: COc1ccccc1Cl; COc1c[c]ccc1Cl + [H]; 4.901
- isopropyl: CC(C)c1ccccc1Cl; CC(C)c1c[c]ccc1Cl + [H]; 4.903
- hydroxymethyl: OCc1ccccc1Cl; OCc1c[c]ccc1Cl + [H]; 4.903
- benzyl: Clc1ccccc1Cc1ccccc1; Clc1cc[c]cc1Cc1ccccc1 + [H]; 4.904
- cyclopropyl: Clc1ccccc1C1CC1; Clc1cc[c]cc1C1CC1 + [H]; 4.905
- ethyl: CCc1ccccc1Cl; CCc1c[c]ccc1Cl + [H]; 4.907
- acetamido: CC(=O)Nc1ccccc1Cl; CC(=O)Nc1c[c]ccc1Cl + [H]; 4.907
- aminomethyl: NCc1ccccc1Cl; NCc1c[c]ccc1Cl + [H]; 4.908
- methyl: Cc1ccccc1Cl; Cc1c[c]ccc1Cl + [H]; 4.908
- hydroxy: Oc1ccccc1Cl; Oc1c[c]ccc1Cl + [H]; 4.910
- methylthio: CSc1ccccc1Cl; CSc1c[c]ccc1Cl + [H]; 4.910
- phenyl: Clc1ccccc1-c1ccccc1; Clc1cc[c]cc1-c1ccccc1 + [H]; 4.911
- mercapto: Sc1ccccc1Cl; Sc1c[c]ccc1Cl + [H]; 4.915
- H: Clc1ccccc1; Clc1cc[c]cc1 + [H]; 4.918
- bromo: Clc1ccccc1Br; Clc1cc[c]cc1Br + [H]; 4.921
- acetyl: CC(=O)c1ccccc1Cl; CC(=O)c1c[c]ccc1Cl + [H]; 4.922
- chloro: Clc1ccccc1Cl; Clc1c[c]ccc1Cl + [H]; 4.924
- acetoxy: CC(=O)Oc1ccccc1Cl; CC(=O)Oc1c[c]ccc1Cl + [H]; 4.925
- ethynyl: C#Cc1ccccc1Cl; C#Cc1c[c]ccc1Cl + [H]; 4.925
- carbamoyl: NC(=O)c1ccccc1Cl; NC(=O)c1c[c]ccc1Cl + [H]; 4.925
- formyl: O=Cc1ccccc1Cl; O=Cc1c[c]ccc1Cl + [H]; 4.925
- fluoro: Fc1ccccc1Cl; Fc1c[c]ccc1Cl + [H]; 4.927
- methoxycarbonyl: COC(=O)c1ccccc1Cl; COC(=O)c1c[c]ccc1Cl + [H]; 4.930
- carboxy: O=C(O)c1ccccc1Cl; O=C(O)c1c[c]ccc1Cl + [H]; 4.932
- methylsulfonyl: CS(=O)(=O)c1ccccc1Cl; CS(=O)(=O)c1c[c]ccc1Cl + [H]; 4.938
- trifluoromethyl: FC(F)(F)c1ccccc1Cl; FC(F)(F)c1c[c]ccc1Cl + [H]; 4.943
- cyano: N#Cc1ccccc1Cl; N#Cc1c[c]ccc1Cl + [H]; 4.947
- nitro: O=[N+]([O-])c1ccccc1Cl; O=[N+]([O-])c1c[c]ccc1Cl + [H]; 4.952

- 4-aminophenyl: C=CCC(OC(C)=O)c1ccc(N)cc1; [CH2]C(=O)OC(CC=C)c1ccc(N)cc1 + [H]; 4.272
- methyl: C=CCC(C)OC(C)=O; [CH2]C(=O)OC(C)CC=C + [H]; 4.274
- fluoro: C=CCC(F)OC(C)=O; [CH2]C(=O)OC(F)CC=C + [H]; 4.274
- H: C=CCCOC(C)=O; [CH2]C(=O)OCCC=C + [H]; 4.277
- ethyl: C=CCC(CC)OC(C)=O; [CH2]C(=O)OC(CC)CC=C + [H]; 4.277
- vinyl: C=CCC(C=C)OC(C)=O; [CH2]C(=O)OC(C=C)CC=C + [H]; 4.285
- cyano: C=CCC(C#N)OC(C)=O; [CH2]C(=O)OC(C#N)CC=C + [H]; 4.285